Interaction energies, computed (isolated molecules, molecules kept rigid in the shapes that they have in contact, zero with the same shapes far apart, from a machine-learned potential, ±0.1 kcal/mol):

C=C and O=c1cc[nH]c(=O)[nH]1, C···H

distance (Å): interaction energy (kcal/mol)
2.06: -2.5
2.26: -4.3
2.46: -4.7
2.66: -4.5
2.86: -4.0
3.16: -3.1
3.46: -2.3
3.96: -1.4
4.46: -0.9
5.46: -0.4
6.46: -0.2
8.46: -0.1

N#C[C@@H](O)CCl and c1ccccc1, C···C

2.98: -3.1
3.18: -5.3
3.38: -5.9
3.58: -5.6
3.78: -4.9
4.08: -3.9
4.38: -3.0
4.88: -1.9
5.38: -1.2
6.38: -0.6
7.38: -0.3
9.38: -0.1

CN and CC(C)C, N···C

3.13: -0.5
3.33: -1.5
3.53: -1.7
3.73: -1.6
3.93: -1.4
4.23: -1.0
4.53: -0.7
5.03: -0.4
5.53: -0.2
6.53: -0.1
7.53: 0.0
9.53: 0.0